Geometry, calculated (gas phase, Å, at the energy minimum)

COC(=O)[C@@H](O)C(=O)OCS, C5H8O5S:

Rotational constants (GHz): 1.261, 0.693, 0.543

19
C5H8O5S
H -2.429 -0.445 1.512
H -2.018 0.549 2.925
C 1.066 0.387 -0.757
H 0.465 -2.153 -2.608
H 1.091 -0.554 -3.099
H 2.063 -1.036 1.632
C -2.129 0.545 1.845
O 1.040 1.311 -1.524
H -2.845 1.292 1.525
O 0.109 -0.814 2.269
O -0.888 0.911 1.219
H 1.628 1.546 0.918
O 0.789 -0.884 -1.083
C 1.385 0.501 0.730
H -1.025 0.720 -2.874
O 2.446 -0.324 1.102
C 0.405 -1.083 -2.447
C 0.135 0.120 1.509
S -1.288 -0.589 -2.794

C=Cc1cc(SC)cc(C(=O)O)c1, C10H10O2S:

Rotational constants (GHz): 0.759, 0.561, 0.323

23
C10H10O2S
S -2.828 -1.106 1.078
O 2.837 1.842 0.697
H -0.243 -1.651 -3.256
C 1.702 1.520 1.352
C -0.966 -0.926 -0.855
H 2.047 0.592 -1.173
H 2.328 0.017 -3.218
C -2.870 -0.380 2.719
C 0.789 0.669 0.549
C 0.223 -0.534 -1.462
O 1.479 1.898 2.474
C -0.410 0.276 1.152
H -2.878 0.706 2.670
C 1.111 0.275 -0.740
H 1.669 -1.036 -4.578
H -1.656 -1.556 -1.404
C -1.293 -0.529 0.448
H 3.345 2.390 1.308
C 1.556 -0.647 -3.577
H -3.799 -0.724 3.166
C 0.499 -0.985 -2.832
H -2.035 -0.725 3.325
H -0.608 0.613 2.157

CC(C)(C)/C=N\C(=O)CCCO, C9H17NO2:

Rotational constants (GHz): 2.177, 0.445, 0.426

29
C9H17NO2
H 1.582 -1.670 0.035
C 0.555 -1.999 0.197
C 1.098 1.384 0.938
H -0.335 -0.370 -2.710
H 0.134 -1.446 1.034
H -2.148 -1.545 -0.007
C 1.128 2.919 0.979
O -0.440 2.919 2.857
H 0.581 -3.050 0.485
C -0.259 -0.440 -1.624
H -0.318 -2.696 -3.072
C -0.116 3.524 1.619
H -1.813 -3.234 -0.440
H 0.216 -3.815 -1.817
O -1.218 0.790 1.024
N -0.197 0.666 -1.008
H -0.962 3.453 0.930
H 1.232 3.316 -0.032
C -0.281 -1.850 -1.071
H -0.888 2.093 2.639
H 1.169 0.999 1.954
H 2.011 3.216 1.544
H 0.058 4.580 1.819
H 1.941 1.013 0.357
H 1.305 -2.548 -2.387
C -0.195 0.868 0.364
C 0.265 -2.780 -2.154
C -1.746 -2.199 -0.779
H -2.360 -2.096 -1.674

O=C[C@@]1(/C=N/O)C[C@@]2(B(O)O)CCCC[C@H]21, C10H16BNO4:

Rotational constants (GHz): 0.660, 0.491, 0.343

32
C10H16BNO4
H -2.568 2.014 0.734
C 0.071 -1.542 0.615
H -0.767 2.727 -0.520
H 3.004 -1.226 -1.387
H 1.624 2.265 0.103
C -1.382 0.394 1.515
H -0.291 3.563 0.940
C 1.956 -1.420 -1.159
C 0.787 1.729 0.556
H 1.352 -2.941 -3.637
C -0.485 2.574 0.525
C 0.496 0.449 -0.209
O -3.099 -0.013 -0.779
C 2.428 -0.616 1.101
H 3.378 -0.223 0.689
H -3.632 -0.248 -1.543
C -1.639 1.888 1.286
H 0.146 -1.731 1.684
O -1.557 -1.273 -1.996
H -0.679 0.273 2.344
H -0.662 -1.644 -2.011
H -2.308 -0.097 1.817
H -1.777 2.367 2.256
O 1.985 -2.443 -3.114
O 2.299 -0.773 2.289
H 0.494 0.665 -1.279
B -1.845 -0.545 -0.881
C 1.348 -0.864 0.082
C -0.800 -0.293 0.281
H -0.182 -2.465 0.098
N 1.242 -2.068 -1.991
H 1.062 1.516 1.590

O=C[C@@]1(/C=N\O)C[C@@]2(B(O)O)CCCC[C@@H]21, C10H16BNO4:

Rotational constants (GHz): 0.760, 0.464, 0.373

32
C10H16BNO4
H -3.846 -0.403 -2.900
O -2.995 -0.514 -2.471
C 2.600 0.623 0.687
H 3.268 1.444 0.951
H -2.120 -1.309 -0.003
C -1.052 -1.274 -0.208
H 3.228 -0.176 0.283
B -0.980 0.698 1.435
C -0.612 -0.352 -1.395
C -0.120 -0.432 0.723
N -2.648 0.808 -2.141
C 0.868 -0.997 1.743
H 1.114 1.986 -0.145
O -0.810 2.033 1.216
H -1.164 1.831 -1.312
H 2.183 1.250 -1.346
H 2.694 -0.259 2.649
H -2.032 -0.595 2.461
O -1.935 0.351 2.353
H -1.425 2.547 1.747
C 1.626 1.068 -0.425
H -0.666 -2.278 -0.383
C -1.488 0.842 -1.604
C 1.922 0.106 1.970
H 1.275 -0.983 -0.752
C 0.668 -0.092 -0.545
H 1.338 -1.896 1.334
H 0.412 -1.270 2.699
H 1.440 0.947 2.476
C -0.336 -1.058 -2.708
H -0.512 -0.471 -3.626
O 0.105 -2.179 -2.766

CO[C@@H](Cl)CCc1ccncc1, C9H12ClNO:

Rotational constants (GHz): 1.395, 0.458, 0.424

24
C9H12ClNO
C 1.315 -0.643 -0.860
H 1.820 -0.939 -1.780
H 1.695 -1.271 -0.056
H -2.775 -0.221 -3.073
O 1.344 0.575 1.753
C -0.166 -0.853 -1.008
Cl 1.401 3.085 0.902
H -0.326 0.083 -2.945
C 0.561 0.813 2.913
C -0.853 -0.397 -2.131
H -2.894 -2.073 0.585
C 0.965 1.331 0.669
H -0.444 -1.844 0.882
H 1.375 1.456 -1.404
C -2.295 -1.594 -0.180
H -0.498 0.648 2.698
H 0.705 1.832 3.270
C -2.229 -0.569 -2.205
C 1.664 0.820 -0.567
H 0.897 0.108 3.665
H -0.121 1.347 0.558
N -2.959 -1.155 -1.251
C -0.921 -1.467 -0.014
H 2.739 0.926 -0.422